Electron affinities of radicals, calculated (gas phase, 298.15 K, ±2 kJ/mol)

{"radical": "COC(C[NH])OC", "anion": "COC(C[NH-])OC", "electron_affinity_kj_per_mol": 84.3}
{"radical": "[NH]c1c[nH]c(=O)nc1N", "anion": "[NH-]c1c[nH]c(=O)nc1N", "electron_affinity_kj_per_mol": 170.9}
{"radical": "[CH2]C(=O)CC(Br)CCCl", "anion": "[CH2-]C(=O)CC(Br)CCCl", "electron_affinity_kj_per_mol": 234.9}
{"radical": "O=C1NC(=O)C(c2ccncc2)[C]1S", "anion": "O=C1NC(=O)C(c2ccncc2)[C-]1S", "electron_affinity_kj_per_mol": 240.0}
{"radical": "NC1=C[N]C(=O)N=C1N", "anion": "Nc1c[n-]c(=O)nc1N", "electron_affinity_kj_per_mol": 245.2}
{"radical": "[NH]c1nc(=O)[nH]cc1N", "anion": "[NH-]c1nc(=O)[nH]cc1N", "electron_affinity_kj_per_mol": 281.3}
{"radical": "O=C1NC(=O)C(S)[C]1c1ccncc1", "anion": "O=C1NC(=O)C(S)[C-]1c1ccncc1", "electron_affinity_kj_per_mol": 289.8}
{"radical": "O=C1NC(=O)C(c2ccncc2)C1[S]", "anion": "O=C1NC(=O)C(c2ccncc2)C1[S-]", "electron_affinity_kj_per_mol": 299.5}